Conformers, computed (isolated molecules, atoms numbered as in the SMILES, hydrogens last, from a machine-learned potential, ±0.4 kJ/mol)

**CC(=O)O[C@@H](C)[C@@H]1CO1**

| conformer | shape | ΔE (kJ/mol) |
| --- | --- | --- |
| 1 | C1-C2-O4-C5 180°; C2-O4-C5-C6 83°; O4-C5-C7-C8 149° | 0.00 |
| 2 | C1-C2-O4-C5 -178°; C2-O4-C5-C6 83°; O4-C5-C7-C8 16° | 2.50 |
| 3 | C1-C2-O4-C5 -179°; C2-O4-C5-C6 83°; O4-C5-C7-C8 -101° | 3.33 |
| 4 | C1-C2-O4-C5 -180°; C2-O4-C5-C6 -66°; O4-C5-C7-C8 139° | 8.41 |
| 5 | C1-C2-O4-C5 179°; C2-O4-C5-C6 -69°; O4-C5-C7-C8 -117° | 10.20 |

**CC(=O)O[C@@H](C)[C@H]1CO1**

| conformer | shape | ΔE (kJ/mol) |
| --- | --- | --- |
| 1 | C1-C2-O4-C5 -180°; C2-O4-C5-C6 154°; O4-C5-C7-C8 100° | 0.00 |
| 2 | C1-C2-O4-C5 179°; C2-O4-C5-C6 83°; O4-C5-C7-C8 95° | 2.67 |
| 3 | C1-C2-O4-C5 180°; C2-O4-C5-C6 158°; O4-C5-C7-C8 -149° | 4.36 |
| 4 | C1-C2-O4-C5 -179°; C2-O4-C5-C6 82°; O4-C5-C7-C8 -152° | 4.89 |
| 5 | C1-C2-O4-C5 178°; C2-O4-C5-C6 -70°; O4-C5-C7-C8 74° | 9.40 |

**CC(=O)O[C@@H](C)CC#N**

| conformer | shape | ΔE (kJ/mol) |
| --- | --- | --- |
| 1 | C1-C2-O4-C5 180°; C2-O4-C5-C6 161°; O4-C5-C7-C8 -61° | 0.00 |
| 2 | C1-C2-O4-C5 -178°; C2-O4-C5-C6 159°; O4-C5-C7-C8 180° | 1.26 |
| 3 | C1-C2-O4-C5 178°; C2-O4-C5-C6 84°; O4-C5-C7-C8 62° | 2.77 |
| 4 | C1-C2-O4-C5 -179°; C2-O4-C5-C6 82°; O4-C5-C7-C8 177° | 3.03 |
| 5 | C1-C2-O4-C5 -179°; C2-O4-C5-C6 81°; O4-C5-C7-C8 -64° | 3.10 |

**CC(=O)O[C@@H](C)CCc1ccccc1**

| conformer | shape | ΔE (kJ/mol) |
| --- | --- | --- |
| 1 | C1-C2-O4-C5 180°; C2-O4-C5-C6 83°; O4-C5-C7-C8 62°; C5-C7-C8-C9 62°; C7-C8-C9-C10 79° | 0.00 |
| 2 | C1-C2-O4-C5 178°; C2-O4-C5-C6 97°; O4-C5-C7-C8 75°; C5-C7-C8-C9 -64°; C7-C8-C9-C10 -69° | 1.30 |
| 3 | C1-C2-O4-C5 -180°; C2-O4-C5-C6 83°; O4-C5-C7-C8 62°; C5-C7-C8-C9 178°; C7-C8-C9-C10 86° | 2.32 |
| 4 | C1-C2-O4-C5 176°; C2-O4-C5-C6 161°; O4-C5-C7-C8 -55°; C5-C7-C8-C9 75°; C7-C8-C9-C10 59° | 2.62 |
| 5 | C1-C2-O4-C5 -180°; C2-O4-C5-C6 157°; O4-C5-C7-C8 180°; C5-C7-C8-C9 -54°; C7-C8-C9-C10 127° | 4.32 |